A molecule relaxed and distorted, calculated positions (pm). Atoms in the order of the SMILES, hydrogens last

# CC#CC[SiH2]CCO

663 zJ higher:
Positions:
C1 -307.2 -125.5 -94.3
C2 -177.4 -38.8 -98.3
C3 -96.0 30.9 -128.7
C4 29.9 114.7 -147.1
Si5 112.5 173.1 11.0
C6 187.0 18.9 118.5
C7 101.1 -96.4 147.8
O8 86.6 -185.6 34.0
H9 -268.5 -223.4 -128.9
H10 -377.3 -90.2 -141.4
H11 -330.7 -116.2 16.9
H12 14.9 207.2 -197.4
H13 112.7 75.6 -209.3
H14 -3.1 234.7 118.4
H15 194.3 282.0 7.4
H16 277.7 -0.3 57.9
H17 234.8 71.3 212.9
H18 11.5 -78.1 181.8
H19 165.9 -142.9 206.8
H20 20.6 -120.9 -25.5

Relaxed:
Positions:
C1 -295.3 -121.4 -86.7
C2 -179.2 -34.8 -106.2
C3 -83.9 37.2 -125.0
C4 32.5 123.7 -139.1
Si5 105.5 170.7 28.7
C6 191.0 29.4 116.6
C7 109.2 -96.7 144.6
O8 85.3 -173.4 28.0
H9 -273.0 -223.1 -118.4
H10 -379.9 -85.4 -145.1
H11 -324.6 -124.0 18.0
H12 4.6 215.5 -191.3
H13 109.1 74.5 -199.4
H14 -4.9 222.9 112.2
H15 203.8 278.9 6.0
H16 280.3 0.8 60.5
H17 226.3 70.5 211.9
H18 15.0 -71.3 194.4
H19 164.9 -161.9 211.7
H20 13.4 -132.2 -21.1